Calculated bond dissociation enthalpies (isolated molecules, 298.15 K, from a machine-learned potential, ±2 kJ/mol)

OB(O)C=CC=NC(F)(F)F:

bond: radicals formed; bond dissociation enthalpy (kJ/mol)
B-O: hydroxyl radical ([OH]) + O[B]C=CC=NC(F)(F)F; 613.4
C-B: O[B]O + [CH]=CC=NC(F)(F)F; 490.2
O-H: [O]B(O)C=CC=NC(F)(F)F + hydrogen atom ([H]); 483.6
C-F: OB(O)C=CC=N[C](F)F + fluorine atom ([F]); 447.0
C-C: [CH]=CB(O)O + [CH]=NC(F)(F)F; 445.1
C-H: OB(O)[C]=CC=NC(F)(F)F + hydrogen atom ([H]); 439.6
C-H: OB(O)C=[C]C=NC(F)(F)F + hydrogen atom ([H]); 433.1
C-H: OB(O)C=C[C]=NC(F)(F)F + hydrogen atom ([H]); 402.8
C-N: [N]=CC=CB(O)O + F[C](F)F; 371.1

OB(O)N=CC=CCl:

B-O: hydroxyl radical ([OH]) + O[B]N=CC=CCl; 535.4
O-H: [O]B(O)N=CC=CCl + hydrogen atom ([H]); 480.7
C-H: OB(O)N=CC=[C]Cl + hydrogen atom ([H]); 456.6
C-H: OB(O)N=C[C]=CCl + hydrogen atom ([H]); 456.4
B-N: O[B]O + [N]=CC=CCl; 446.3
C-C: [CH]=NB(O)O + [CH]=CCl; 422.8
C-Cl: [CH]=CC=NB(O)O + chlorine atom ([Cl]); 399.1
C-H: OB(O)N=[C]C=CCl + hydrogen atom ([H]); 376.2

OCC=CC=NCc1ccccc1:

C-H: OCC=CC=NCc1cc[c]cc1 + hydrogen atom ([H]); 472.0
C-H: OCC=CC=NCc1[c]cccc1 + hydrogen atom ([H]); 470.7
C-H: OCC=CC=NCc1c[c]ccc1 + hydrogen atom ([H]); 470.6
C-H: OCC=[C]C=NCc1ccccc1 + hydrogen atom ([H]); 469.3
C-H: OC[C]=CC=NCc1ccccc1 + hydrogen atom ([H]); 449.7
O-H: [O]CC=CC=NCc1ccccc1 + hydrogen atom ([H]); 442.5
C-C: [CH]=CCO + [CH]=NCc1ccccc1; 440.7
C-C: [CH2]O + [CH]=CC=NCc1ccccc1; 415.2
C-H: OCC=C[C]=NCc1ccccc1 + hydrogen atom ([H]); 411.8
C-C: [CH2]N=CC=CCO + phenyl radical ([c]1ccccc1); 355.0
C-H: O[CH]C=CC=NCc1ccccc1 + hydrogen atom ([H]); 327.8
C-O: hydroxyl radical ([OH]) + [CH2]C=CC=NCc1ccccc1; 326.3
C-H: OCC=CC=N[CH]c1ccccc1 + hydrogen atom ([H]); 323.1
C-N: [N]=CC=CCO + benzyl radical ([CH2]c1ccccc1); 267.6

OCCC=CC=NC(F)(F)F:

C-C: [CH]=CCCO + [CH]=NC(F)(F)F; 459.5
C-F: OCCC=CC=N[C](F)F + fluorine atom ([F]); 457.0
C-H: OCC[C]=CC=NC(F)(F)F + hydrogen atom ([H]); 455.2
C-H: OCCC=[C]C=NC(F)(F)F + hydrogen atom ([H]); 448.9
O-H: [O]CCC=CC=NC(F)(F)F + hydrogen atom ([H]); 443.0
C-C: [CH2]CO + [CH]=CC=NC(F)(F)F; 436.1
C-H: OCCC=C[C]=NC(F)(F)F + hydrogen atom ([H]); 422.8
C-H: O[CH]CC=CC=NC(F)(F)F + hydrogen atom ([H]); 399.6
C-O: hydroxyl radical ([OH]) + [CH2]CC=CC=NC(F)(F)F; 396.7
C-N: [N]=CC=CCCO + F[C](F)F; 373.7
C-H: OC[CH]C=CC=NC(F)(F)F + hydrogen atom ([H]); 356.8
C-C: [CH2]O + [CH2]C=CC=NC(F)(F)F; 288.2

OCCC=CC=NC(F)F:

C-H: OCC[C]=CC=NC(F)F + hydrogen atom ([H]); 455.2
C-C: [CH]=CCCO + [CH]=NC(F)F; 451.3
C-H: OCCC=[C]C=NC(F)F + hydrogen atom ([H]); 449.9
O-H: [O]CCC=CC=NC(F)F + hydrogen atom ([H]); 441.6
C-C: [CH2]CO + [CH]=CC=NC(F)F; 432.4
C-F: OCCC=CC=N[CH]F + fluorine atom ([F]); 418.8
C-H: OCCC=C[C]=NC(F)F + hydrogen atom ([H]); 418.3
C-H: O[CH]CC=CC=NC(F)F + hydrogen atom ([H]); 398.8
C-O: hydroxyl radical ([OH]) + [CH2]CC=CC=NC(F)F; 396.6
C-N: [N]=CC=CCCO + F[CH]F; 357.5
C-H: OCCC=CC=N[C](F)F + hydrogen atom ([H]); 353.2
C-H: OC[CH]C=CC=NC(F)F + hydrogen atom ([H]); 344.0
C-C: [CH2]O + [CH2]C=CC=NC(F)F; 288.5

OCCC=CC=N[SiH3]:

C-H: OCCC=[C]C=N[SiH3] + hydrogen atom ([H]); 468.0
C-H: OCC[C]=CC=N[SiH3] + hydrogen atom ([H]); 454.9
O-H: [O]CCC=CC=N[SiH3] + hydrogen atom ([H]); 445.9
C-C: [CH2]CO + [CH]=CC=N[SiH3]; 433.5
C-C: [CH]=CCCO + [CH]=N[SiH3]; 420.4
C-O: hydroxyl radical ([OH]) + [CH2]CC=CC=N[SiH3]; 398.1
C-H: O[CH]CC=CC=N[SiH3] + hydrogen atom ([H]); 390.1
C-H: OCCC=C[C]=N[SiH3] + hydrogen atom ([H]); 388.1
Si-H: OCCC=CC=N[SiH2] + hydrogen atom ([H]); 382.5
N-Si: [N]=CC=CCCO + [SiH3]; 362.4
C-H: OC[CH]C=CC=N[SiH3] + hydrogen atom ([H]); 349.9
C-C: [CH2]O + [CH2]C=CC=N[SiH3]; 289.0